## Calculated heats of reaction (isolated molecules, 298.15 K, from a machine-learned potential, ±0.6 kcal/mol)

reaction: type, reaction enthalpy (kcal/mol), Gibbs energy of reaction (kcal/mol), log10 K
C=Cc1cc(C)c[nH]1 + BrBr → Cc1c[nH]c(C(Br)CBr)c1: addition of bromine to the C=C bond, -25.4, -14.1, 10.3
C=Cc1cc(C)c[nH]1 + Cl → Cc1c[nH]c(C(C)Cl)c1: addition of hydrogen chloride to the C=C bond, -13.5, -2.7, 2.0
C=Cc1cc(S)cnn1 + [H][H] → CCc1cc(S)cnn1: hydrogenation of the C=C bond, -29.2, -20.7, 15.2
C=Cc1cc(S)cnn1 + ClCl → C=Cc1nncc(S)c1Cl + Cl: chlorination of the aromatic ring, -27.9, -27.3, 20.0
C=Cc1cc[nH]c1 + C → C=C + Cc1cc[nH]c1: exchange of groups with methane, 8.2, 7.0, -5.1
C=Cc1cc[nH]c1 + ClCl → C=Cc1c[nH]cc1Cl + Cl: chlorination of the aromatic ring, -26.6, -26.4, 19.3